# Enthalpies of homolysis (calculated, gas phase, 298.15 K, from a machine-learned potential, ±1.9 kJ/mol)

## CSSCCF

| bond | radicals formed | enthalpy of homolysis (kJ/mol) |
| --- | --- | --- |
| C-S | [CH3] (methyl radical) + FCCS[S] | 248 |
| C-S | CS[S] + [CH2]CF | 248 |
| S-S | C[S] + FCC[S] | 271 |
| C-C | [CH2]SSC + [CH2]F | 360 |
| C-H | CSS[CH]CF + [H] (hydrogen atom) | 392 |
| C-H | [CH2]SSCCF + [H] (hydrogen atom) | 400 |
| C-H | CSSC[CH]F + [H] (hydrogen atom) | 412 |
| C-F | [CH2]CSSC + [F] (fluorine atom) | 466 |

## CC(=O)c1ncncn1

| bond | radicals formed | enthalpy of homolysis (kJ/mol) |
| --- | --- | --- |
| C-C | [CH3] (methyl radical) + O=[C]c1ncncn1 | 360 |
| C-C | C[C]=O (acetyl radical) + [c]1ncncn1 | 373 |
| C-H | [CH2]C(=O)c1ncncn1 + [H] (hydrogen atom) | 399 |
| C-H | CC(=O)c1n[c]ncn1 + [H] (hydrogen atom) | 453 |